One bond to hydrogen stretched or pressed: calculated positions (pm) and forces (nN, ±0.014); atoms in the order of the SMILES, hydrogens last

molecule	bond	relaxed length (pm)	length (pm)	force on H, away from its neighbour (nN)	energy above the relaxed shape (zJ)
CC(C)[C@H]1C(=O)NC(=O)[C@H]1C1CC1	C4–H21	109.0	130.8	-6.227	83
C=CC/C=C\CBr	C1–H8	108.1	118.9	-4.459	27

CC(C)[C@H]1C(=O)NC(=O)[C@H]1C1CC1:

atom x y z Fx Fy Fz
C1 211.2 36.6 3.5 -0.039 0.009 0.056
C2 114.1 -50.9 -75.6 -0.192 -0.281 -0.221
C3 188.3 -167.0 -140.8 0.078 0.000 0.031
C4 -3.3 -102.4 10.0 -2.540 -3.784 -2.756
C5 48.5 -160.3 140.8 -0.165 -0.279 -0.190
O6 112.1 -261.4 157.5 0.062 0.002 0.051
N7 14.2 -71.7 241.6 -0.015 -0.016 -0.073
C8 -64.1 34.9 200.1 0.024 -0.029 -0.040
O9 -95.6 128.5 268.9 -0.017 0.028 0.006
C10 -103.3 6.2 55.7 -0.115 -0.156 -0.116
C11 -118.1 129.3 -28.7 -0.006 -0.031 -0.010
C12 -206.0 122.1 -150.7 -0.037 -0.025 0.030
C13 -250.3 200.0 -29.9 0.010 0.010 -0.001
H14 264.5 -22.7 77.9 0.015 -0.003 0.019
H15 285.4 79.8 -63.6 -0.038 -0.032 0.007
H16 161.4 118.7 55.2 0.005 0.006 0.002
H17 69.3 9.9 -154.5 -0.003 0.000 0.007
H18 121.7 -225.2 -204.4 -0.027 0.004 -0.002
H19 229.6 -233.8 -65.3 -0.014 0.022 -0.014
H20 270.1 -129.7 -202.3 0.016 0.016 -0.005
H21 -63.7 -197.5 -56.5 2.900 4.477 3.213
H22 46.4 -82.2 336.4 0.013 -0.003 0.011
H23 -202.1 -40.7 63.3 0.034 0.026 0.021
H24 -30.8 192.4 -36.1 0.025 0.022 -0.008
H25 -255.2 28.0 -170.9 0.015 0.018 0.007
H26 -175.8 177.3 -238.3 0.010 0.010 -0.025
H27 -249.4 307.6 -36.0 -0.002 -0.009 0.008
H28 -329.1 158.7 31.3 0.001 -0.002 -0.009

C=CC/C=C\CBr:

atom x y z Fx Fy Fz
C1 -216.5 -87.5 -1.1 0.211 3.754 1.476
C2 -106.3 -161.3 -13.5 -0.014 0.297 0.094
C3 32.8 -116.6 23.0 0.045 -0.010 0.052
C4 37.4 10.9 101.3 0.018 -0.011 -0.015
C5 72.1 131.3 54.8 0.040 -0.013 -0.021
C6 109.4 160.7 -85.7 -0.038 -0.036 0.005
Br7 303.1 189.2 -101.0 0.003 -0.004 -0.008
H8 -212.3 23.3 41.9 -0.155 -4.154 -1.612
H9 -312.9 -126.5 -30.1 -0.056 0.129 0.035
H10 -114.1 -261.7 -53.5 -0.046 -0.010 -0.013
H11 93.0 -109.2 -67.8 -0.001 0.001 0.000
H12 79.7 -195.4 82.5 -0.007 0.014 -0.013
H13 8.7 3.5 205.6 -0.005 0.003 -0.014
H14 74.5 215.4 123.0 -0.002 0.010 0.014
H15 65.5 253.3 -121.2 0.003 0.005 -0.005
H16 86.2 80.3 -154.5 0.005 0.025 0.025